## Computed geometry (gas phase, Å, at the energy minimum)

24
C12H10O2
C -0.088 0.246 -1.684
C 0.438 -0.938 0.403
H -0.992 2.087 0.988
C 0.139 1.338 3.412
H -1.995 1.170 2.828
H 1.518 -3.121 -3.908
H 0.838 -1.808 0.904
C -0.078 0.137 1.116
H -0.179 0.511 -3.936
C -0.075 0.086 2.597
C -0.593 1.256 0.422
H -1.535 0.160 4.272
C -0.606 1.326 -0.957
C 0.661 -1.302 -3.101
C 0.417 -0.851 -0.981
C 0.082 -0.072 -3.070
H 0.354 -0.818 3.006
H 0.734 1.251 4.308
O 0.952 -1.843 -5.371
O 0.877 -1.801 -1.837
H 0.268 2.260 2.866
C -1.209 0.689 3.390
H -1.006 2.194 -1.461
C 1.077 -2.157 -4.207

Structure: O=Cc1cc2ccc(C3CC3)cc2o1

17
C9H5FO2
C -0.281 1.419 -0.686
F -0.595 -3.069 2.820
C -0.265 -2.236 1.870
C 0.664 -2.329 0.900
O -1.548 3.432 -0.671
C 1.166 -0.524 -0.933
C -0.683 2.752 -1.175
C -0.489 -0.374 0.813
C 0.745 0.731 -1.349
H 1.213 1.199 -2.205
C 0.535 -1.091 0.174
O -0.983 -1.098 1.872
H -0.129 3.108 -2.062
C -0.925 0.870 0.424
H 1.957 -1.044 -1.452
H -1.713 1.408 0.929
H 1.332 -3.153 0.732

Structure: O=Cc1ccc2cc(F)oc2c1

21
C9H7NO4
H 0.118 0.637 -3.721
H 0.188 1.214 3.237
H -0.223 -1.068 -3.433
C -0.519 -0.050 -3.165
C -0.332 0.159 -1.685
H -1.004 2.534 0.685
O 2.015 -2.427 3.515
C -0.798 1.354 -1.096
C 0.454 -0.525 0.431
H -2.437 -0.353 -3.132
N 1.524 -1.321 3.665
C 0.963 -0.673 2.514
C -0.642 1.613 0.251
C 0.353 0.530 2.425
H -1.297 2.073 -1.731
O 1.049 -1.347 1.346
O -1.838 0.234 -3.598
C 0.303 -0.807 -0.918
C 0.003 0.649 1.038
O 1.458 -0.694 4.716
H 0.663 -1.732 -1.344

Structure: O=[N+]([O-])c1cc2ccc(CO)cc2o1

18
C8H5NO4
O -2.246 -3.098 -1.690
C -0.884 -1.950 -0.276
O 0.894 3.527 -0.584
O -1.029 -0.873 -1.085
H 0.142 -2.456 1.560
C 0.658 2.237 -0.227
C 1.114 0.515 1.420
C -0.142 1.394 -0.983
C 1.278 1.804 0.960
O -1.420 -4.116 0.053
H 1.886 2.516 1.499
C -0.288 0.105 -0.492
H 0.425 3.726 -1.398
H -0.625 1.712 -1.896
N -1.572 -3.141 -0.674
C 0.312 -0.364 0.679
H 1.596 0.195 2.332
C -0.098 -1.733 0.802

Structure: O=[N+]([O-])c1cc2ccc(O)cc2o1

17
C8H4BrNO3
Br -3.197 1.376 -3.202
H 2.417 -1.164 0.908
C -0.666 0.137 -2.452
O 2.015 -0.781 3.203
O 0.165 0.228 3.703
H -0.335 -0.118 -3.442
C -0.600 0.404 1.136
C -1.824 0.758 -2.133
H -1.266 0.808 1.880
C 0.606 -0.187 1.480
H 1.884 -1.092 -1.526
C -0.863 0.426 -0.219
N 0.955 -0.252 2.903
C -0.007 -0.095 -1.195
C 1.501 -0.723 0.550
O -1.984 0.954 -0.795
C 1.199 -0.680 -0.800

Structure: O=[N+]([O-])c1ccc2cc(Br)oc2c1

21
C9H7NO4
H 3.263 0.203 -1.689
C 1.645 -1.150 -1.351
H -3.688 0.828 1.107
C 0.418 0.896 0.009
O -2.899 0.275 2.946
H -2.852 -0.650 2.696
O 1.739 -3.299 -2.179
H -2.918 2.094 2.072
C -0.180 -0.362 -0.135
C -2.844 1.054 1.764
H -0.416 2.696 1.100
C 0.398 -1.419 -0.810
C -1.572 0.866 1.020
O -1.396 -0.384 0.476
C 2.291 0.084 -1.238
N 2.321 -2.228 -2.082
H -0.067 -2.385 -0.918
C 1.678 1.119 -0.554
C -0.517 1.676 0.772
H 2.169 2.076 -0.459
O 3.425 -1.991 -2.549

Structure: O=[N+]([O-])c1ccc2cc(CO)oc2c1